Bonds broken and formed, calculated (isolated molecules, 298.15 K, bond dissociation enthalpies in kcal/mol, machine-learned potential, ±0.5 kcal/mol)

O=C(O)CN1CC1 + hydrogen fluoride (F) -> O=C(O)F + CN1CC1
Broken: C-C in O=C(O)CN1CC1 87.3, F-H in hydrogen fluoride (F) 136.3
Formed: C-F in O=C(O)F 121.6, C-H in CN1CC1 96.0
ΔH = 223.6 - 217.6 = 6.0 kcal/mol

C=CCC=NCN(C)C + water (O) -> CN(C)CN=CCO + ethylene (C=C)
Broken: C-C in C=CCC=NCN(C)C 89.2, O-H in water (O) 118.6
Formed: C-O in CN(C)CN=CCO 85.1, C-H in ethylene (C=C) 110.5
ΔH = 207.8 - 195.6 = 12.2 kcal/mol